# Acidities (calculated, gas phase, 298.15 K, ±2 kJ/mol)

## COc1ccc(S(C)(=O)=O)cn1

ion formed: atom; deprotonation enthalpy (kJ/mol)
- [CH2-]S(=O)(=O)c1ccc(OC)nc1: C; 1511.5

## CS(=O)(=O)c1ccc(-c2ccccc2)cn1

- [CH2-]S(=O)(=O)c1ccc(-c2ccccc2)cn1: C; 1517.0

## CS(=O)(=O)c1ccc(Br)nc1

- [CH2-]S(=O)(=O)c1ccc(Br)nc1: C; 1480.7

## CS(=O)(=O)c1ccc(C#N)nc1

- [CH2-]S(=O)(=O)c1ccc(C#N)nc1: C; 1456.7

## CS(=O)(=O)c1ccc(C(=O)O)cn1

- CS(=O)(=O)c1ccc(C(=O)[O-])cn1: O; 1363.7
- [CH2-]S(=O)(=O)c1ccc(C(=O)O)cn1: C; 1494.2

## CS(=O)(=O)c1ccc(C(=O)O)nc1

- CS(=O)(=O)c1ccc(C(=O)[O-])nc1: O; 1399.6
- [CH2-]S(=O)(=O)c1ccc(C(=O)O)nc1: C; 1456.8

## CS(=O)(=O)c1ccc(C(F)(F)F)nc1

- [CH2-]S(=O)(=O)c1ccc(C(F)(F)F)nc1: C; 1469.0

## CS(=O)(=O)c1ccc(C(N)=O)nc1

- CS(=O)(=O)c1ccc(C([NH-])=O)nc1: N; 1475.3
- [CH2-]S(=O)(=O)c1ccc(C(N)=O)nc1: C; 1478.8